# Reaction energies, computed (isolated molecules, 298.15 K, ±3 kJ/mol)

| reaction | type | heat of reaction (kJ/mol) |
| --- | --- | --- |
| CC(C)CC(=O)C=CCC1CC1 + NO → CC(C)CC(C=CCC1CC1)=NO + O | oxime formation | -47.8 |
| CC(C)CC(=O)C=CCC1CC1 + O → CC(C)CC(=O)C(O)CCC1CC1 | addition of water to the C=C bond | -43.5 |
| CC(C)CC(=O)C=CCC1CC1 + BrBr → CC(C)CC(=O)C(Br)C(Br)CC1CC1 | addition of bromine to the C=C bond | -109.3 |
| CC(C)CC(=O)C=CCC1CC1 + C#N → CC(C)CC(O)(C#N)C=CCC1CC1 | addition of hydrogen cyanide to the carbonyl group | -31.1 |
| OCC(Br)C(F)(F)F → C=C(Br)C(F)(F)F + O | loss of water | 50.1 |
| OCC(Br)C(F)(F)F + ClCl → OC(Cl)C(Br)C(F)(F)F + Cl | chlorination of a saturated carbon | -113.5 |
| OCC(Br)C(F)(F)F → O=CC(Br)C(F)(F)F + [H][H] | loss of hydrogen from the alcohol | 94.9 |
| OCC(Br)C(F)(F)F + C → CCO + FC(F)(F)CBr | exchange of groups with methane | 19.7 |